**Bond dissociation enthalpy by substituent (computed, gas phase, 298.15 K, machine-learned potential, ±0.5 kcal/mol)**

substituent: molecule | product | bond dissociation enthalpy (kcal/mol)
isopropyl: CC(C)CC(CC=O)c1ccc(F)cc1 | CC(C)CC([CH]C=O)c1ccc(F)cc1 + [H] | 90.0
H: CC(CC=O)c1ccc(F)cc1 | CC([CH]C=O)c1ccc(F)cc1 + [H] | 90.7
aminomethyl: NCCC(CC=O)c1ccc(F)cc1 | NCCC([CH]C=O)c1ccc(F)cc1 + [H] | 90.9
vinyl: C=CCC(CC=O)c1ccc(F)cc1 | C=CCC([CH]C=O)c1ccc(F)cc1 + [H] | 90.9
2-oxopropyl: CC(=O)CCC(CC=O)c1ccc(F)cc1 | CC(=O)CCC([CH]C=O)c1ccc(F)cc1 + [H] | 91.5
trifluoromethoxy: O=CCC(COC(F)(F)F)c1ccc(F)cc1 | O=C[CH]C(COC(F)(F)F)c1ccc(F)cc1 + [H] | 92.1

dimethylamino: CSc1cc(N(C)C)n[nH]1 | CSc1[c]c(N(C)C)n[nH]1 + [H] | 120.3
phenyl: CSc1cc(-c2ccccc2)n[nH]1 | CSc1[c]c(-c2ccccc2)n[nH]1 + [H] | 120.3
isopropyl: CSc1cc(C(C)C)n[nH]1 | CSc1[c]c(C(C)C)n[nH]1 + [H] | 120.4
H: CSc1ccn[nH]1 | CSc1[c]cn[nH]1 + [H] | 120.6
cyclopropyl: CSc1cc(C2CC2)n[nH]1 | CSc1[c]c(C2CC2)n[nH]1 + [H] | 120.8
mercapto: CSc1cc(S)n[nH]1 | CSc1[c]c(S)n[nH]1 + [H] | 121.2
methoxy: COc1cc(SC)[nH]n1 | COc1[c]c(SC)[nH]n1 + [H] | 121.8
bromo: CSc1cc(Br)n[nH]1 | CSc1[c]c(Br)n[nH]1 + [H] | 121.9
cyano: CSc1cc(C#N)n[nH]1 | CSc1[c]c(C#N)n[nH]1 + [H] | 122.0
fluoro: CSc1cc(F)n[nH]1 | CSc1[c]c(F)n[nH]1 + [H] | 122.2
methoxycarbonyl: COC(=O)c1cc(SC)[nH]n1 | COC(=O)c1[c]c(SC)[nH]n1 + [H] | 122.3
methylsulfonyl: CSc1cc(S(C)(=O)=O)n[nH]1 | CSc1[c]c(S(C)(=O)=O)n[nH]1 + [H] | 123.1

4-fluorophenyl: C=Cc1ccc(-c2ccc(F)cc2)o1 | C=Cc1c[c]c(-c2ccc(F)cc2)o1 + [H] | 119.6
isopropyl: C=Cc1ccc(C(C)C)o1 | C=Cc1c[c]c(C(C)C)o1 + [H] | 119.8
H: C=Cc1ccco1 | C=Cc1c[c]co1 + [H] | 119.9
oxiranyl: C=Cc1ccc(C2CO2)o1 | C=Cc1c[c]c(C2CO2)o1 + [H] | 120.2
benzyl: C=Cc1ccc(Cc2ccccc2)o1 | C=Cc1c[c]c(Cc2ccccc2)o1 + [H] | 120.3
propynyl: C=Cc1ccc(C#CC)o1 | C=Cc1c[c]c(C#CC)o1 + [H] | 120.3
methylsulfinyl: C=Cc1ccc(S(C)=O)o1 | C=Cc1c[c]c(S(C)=O)o1 + [H] | 120.9
cyano: C=Cc1ccc(C#N)o1 | C=Cc1c[c]c(C#N)o1 + [H] | 121.0
bromo: C=Cc1ccc(Br)o1 | C=Cc1c[c]c(Br)o1 + [H] | 121.1
trifluoromethyl: C=Cc1ccc(C(F)(F)F)o1 | C=Cc1c[c]c(C(F)(F)F)o1 + [H] | 121.1
carbamoyl: C=Cc1ccc(C(N)=O)o1 | C=Cc1c[c]c(C(N)=O)o1 + [H] | 121.3
fluoro: C=Cc1ccc(F)o1 | C=Cc1c[c]c(F)o1 + [H] | 121.9